## Conformers (calculated, isolated molecules, atoms numbered as in the SMILES, hydrogens last, machine-learned potential, ±0.1 kcal/mol)

### CSC[P@H][C@@H]1CO1

conformer: shape | relative energy (kcal/mol)
1: C1-S2-C3-P4 -69°; S2-C3-P4-C5 -93°; C3-P4-C5-C6 39° | 0.00
2: C1-S2-C3-P4 -172°; S2-C3-P4-C5 62°; C3-P4-C5-C6 152° | 0.50
3: C1-S2-C3-P4 174°; S2-C3-P4-C5 -96°; C3-P4-C5-C6 40° | 0.79
4: C1-S2-C3-P4 73°; S2-C3-P4-C5 172°; C3-P4-C5-C6 151° | 1.04
5: C1-S2-C3-P4 -68°; S2-C3-P4-C5 -74°; C3-P4-C5-C6 171° | 1.96

### CN(C)C[C@H](CC(=O)O)N=O

1: C1-N2-C4-C5 -78°; N2-C4-C5-C6 -57°; C4-C5-C6-C7 81°; C5-C6-C7-O8 40°; C6-C7-O9-H23 -177° | 0.00
2: C1-N2-C4-C5 72°; N2-C4-C5-C6 39°; C4-C5-C6-C7 62°; C5-C6-C7-O8 14°; C6-C7-O9-H23 -178° | 0.89
3: C1-N2-C4-C5 -80°; N2-C4-C5-C6 -65°; C4-C5-C6-C7 92°; C5-C6-C7-O8 123°; C6-C7-O9-H23 6°; hydrogen bond O9-H···N2 1.73 Å | 1.07
4: C1-N2-C4-C5 -160°; N2-C4-C5-C6 -176°; C4-C5-C6-C7 74°; C5-C6-C7-O8 11°; C6-C7-O9-H23 -178° | 1.43
5: C1-N2-C4-C5 -82°; N2-C4-C5-C6 -60°; C4-C5-C6-C7 71°; C5-C6-C7-O8 -137°; C6-C7-O9-H23 177° | 1.74

### CC[C@H](C)OC(F)(F)F

1: C1-C2-C3-C4 -178°; C2-C3-O5-C6 -135°; C3-O5-C6-F7 -58° | 0.00
2: C1-C2-C3-C4 -64°; C2-C3-O5-C6 -134°; C3-O5-C6-F7 -58° | 0.72
3: C1-C2-C3-C4 -178°; C2-C3-O5-C6 -168°; C3-O5-C6-F7 163° | 0.97
4: C1-C2-C3-C4 61°; C2-C3-O5-C6 -71°; C3-O5-C6-F7 -45° | 1.52
5: C1-C2-C3-C4 -67°; C2-C3-O5-C6 -171°; C3-O5-C6-F7 161° | 1.61

### C1CN[C@H]2CC[C@H]2[C@@H](CCCc2nnn[nH]2)C1

1: C7-C8-C9-C10 167°; C8-C9-C10-C11 -160°; C9-C10-C11-C12 76°; C10-C11-C12-N13 136°; hydrogen bond N16-H···N3 1.99 Å | 0.00
2: C7-C8-C9-C10 -177°; C8-C9-C10-C11 180°; C9-C10-C11-C12 63°; C10-C11-C12-N13 55° | 3.23
3: C7-C8-C9-C10 -176°; C8-C9-C10-C11 59°; C9-C10-C11-C12 59°; C10-C11-C12-N13 83° | 3.57
4: C7-C8-C9-C10 -79°; C8-C9-C10-C11 177°; C9-C10-C11-C12 179°; C10-C11-C12-N13 -95° | 4.49
5: C7-C8-C9-C10 -80°; C8-C9-C10-C11 -67°; C9-C10-C11-C12 -55°; C10-C11-C12-N13 106° | 4.63

### C1CN[C@H]2CC[C@@H]2[C@H](CCCc2nnn[nH]2)C1

1: C7-C8-C9-C10 78°; C8-C9-C10-C11 -176°; C9-C10-C11-C12 63°; C10-C11-C12-N13 -116° | 0.00
2: C7-C8-C9-C10 -179°; C8-C9-C10-C11 -58°; C9-C10-C11-C12 -55°; C10-C11-C12-N13 111° | 0.26
3: C7-C8-C9-C10 78°; C8-C9-C10-C11 -175°; C9-C10-C11-C12 -60°; C10-C11-C12-N13 113° | 0.60
4: C7-C8-C9-C10 176°; C8-C9-C10-C11 -176°; C9-C10-C11-C12 -62°; C10-C11-C12-N13 112° | 0.68
5: C7-C8-C9-C10 178°; C8-C9-C10-C11 -176°; C9-C10-C11-C12 -180°; C10-C11-C12-N13 58° | 0.93

### C[Si](C)(C)c1cnc(NN)n1B(O)OC#N

1: C1-Si2-C5-C6 -120°; N7-C8-N9-N10 -13°; C8-N9-N10-H28 26°; C8-N11-B12-O13 -2°; N11-B12-O13-H30 -3° | 0.00
2: C1-Si2-C5-C6 -118°; N7-C8-N9-N10 13°; C8-N9-N10-H28 27°; C8-N11-B12-O13 -176°; N11-B12-O13-H30 -179°; hydrogen bond N9-H···O14 2.16 Å | 2.17
3: C1-Si2-C5-C6 -116°; N7-C8-N9-N10 -11°; C8-N9-N10-H28 152°; C8-N11-B12-O13 -6°; N11-B12-O13-H30 180°; hydrogen bond N9-H···O13 2.08 Å | 7.24